Geometry (calculated, gas phase, Å, at the energy minimum)

COC/C(C#N)=N\O, C4H6N2O2

Rotational constants (GHz): 2.654, 1.711, 1.136

14
COC/C(C#N)=N\O C4H6N2O2
H 1.835 0.518 -0.004
H -1.535 -0.233 1.258
H -0.887 -0.041 2.895
C -0.249 -1.838 -0.429
O 0.688 0.886 -2.454
H 0.320 1.416 -0.085
C 0.226 -0.558 -0.877
C 0.756 0.437 0.133
C -0.805 0.303 1.869
N 0.185 -0.371 -2.145
N -0.639 -2.850 -0.026
H -1.016 1.374 1.823
H 0.599 0.918 -3.410
O 0.522 0.039 1.452

C#Cc1cccc(C(C)C)n1, C10H11N

Rotational constants (GHz): 1.734, 0.804, 0.622

22
C#Cc1cccc(C(C)C)n1 C10H11N
H -0.929 -5.141 -0.526
H 0.731 2.454 -0.136
H 2.909 1.683 -1.070
C -0.785 0.998 1.340
H 0.391 0.507 -2.456
H -0.729 2.041 1.619
C -0.864 -2.967 0.118
C -1.571 0.108 2.058
N -0.088 -0.745 -0.142
C -0.057 0.533 0.245
H 2.632 0.990 0.533
H 0.963 2.176 -2.603
C 2.274 1.007 -0.496
H -2.145 0.442 2.910
H -2.203 -1.954 2.184
H -0.694 1.849 -2.083
C -0.848 -1.599 0.555
H 2.371 0.004 -0.908
C -0.904 -4.125 -0.218
C -1.608 -1.219 1.663
C 0.337 1.503 -2.018
C 0.817 1.455 -0.569